Calculated conformers (gas phase, atoms numbered as in the SMILES, hydrogens last, ±0.1 kcal/mol)

Cc1cc(OC(F)(F)F)n[nH]1:

conformer	shape	ΔE (kcal/mol)
1	C3-C4-O5-C6 0°; C4-O5-C6-F7 180°	0.00
2	C3-C4-O5-C6 -180°; C4-O5-C6-F7 61°	0.03

[SiH3][C@H]1N[C@H]1C1CCC1:

conformer	shape	ΔE (kcal/mol)
1	N3-C4-C5-C6 -88°	0.00
2	N3-C4-C5-C6 173°	0.83
3	N3-C4-C5-C6 31°	1.32
4	N3-C4-C5-C6 38°	2.88
5	N3-C4-C5-C6 8°	3.15

[SiH3][C@H]1N[C@@H]1C1CCC1:

conformer	shape	ΔE (kcal/mol)
1	N3-C4-C5-C6 68°	0.00
2	N3-C4-C5-C6 77°	1.03
3	N3-C4-C5-C6 88°	1.26
4	N3-C4-C5-C6 -168°	1.41
5	N3-C4-C5-C6 -50°	1.51

CS[C@H]1C[C@H](/C=N/O)CCCN1:

conformer	shape	ΔE (kcal/mol)
1	C1-S2-C3-C4 173°; C4-C5-C6-N7 110°; C6-N7-O8-H21 -180°	0.00
2	C1-S2-C3-C4 172°; C4-C5-C6-N7 -6°; C6-N7-O8-H21 -180°	0.06
3	C1-S2-C3-C4 160°; C4-C5-C6-N7 116°; C6-N7-O8-H21 -180°	0.13
4	C1-S2-C3-C4 171°; C4-C5-C6-N7 -124°; C6-N7-O8-H21 180°	0.25
5	C1-S2-C3-C4 64°; C4-C5-C6-N7 -6°; C6-N7-O8-H21 179°	1.33

CS[C@H]1C[C@H](/C=N\O)CCCN1:

conformer	shape	ΔE (kcal/mol)
1	C1-S2-C3-C4 170°; C4-C5-C6-N7 84°; C6-N7-O8-H21 179°	0.00
2	C1-S2-C3-C4 -62°; C4-C5-C6-N7 82°; C6-N7-O8-H21 177°	0.47
3	C1-S2-C3-C4 -60°; C4-C5-C6-N7 119°; C6-N7-O8-H21 179°	0.47
4	C1-S2-C3-C4 178°; C4-C5-C6-N7 152°; C6-N7-O8-H21 -177°	0.80
5	C1-S2-C3-C4 -54°; C4-C5-C6-N7 78°; C6-N7-O8-H21 179°	1.69

NC(=O)/C(O)=C/C(=O)CCc1ccccc1:

conformer	shape	ΔE (kcal/mol)
1	H17-N1-C2-O3 -179°; N1-C2-C4-O5 0°; C2-C4-O5-H19 -179°; C4-C6-C7-O8 0°; C6-C7-C9-C10 141°; hydrogen bond O5-H···O8 1.64 Å	0.00
2	H17-N1-C2-O3 0°; N1-C2-C4-O5 0°; C2-C4-O5-H19 180°; C4-C6-C7-O8 -1°; C6-C7-C9-C10 -119°; hydrogen bond O5-H···O8 1.63 Å	0.04
3	H17-N1-C2-O3 179°; N1-C2-C4-O5 2°; C2-C4-O5-H19 -179°; C4-C6-C7-O8 2°; C6-C7-C9-C10 106°; hydrogen bond O5-H···O8 1.64 Å	0.05
4	H17-N1-C2-O3 1°; N1-C2-C4-O5 1°; C2-C4-O5-H19 -180°; C4-C6-C7-O8 0°; C6-C7-C9-C10 180°; hydrogen bond O5-H···O8 1.66 Å	0.07
5	H17-N1-C2-O3 -1°; N1-C2-C4-O5 -3°; C2-C4-O5-H19 179°; C4-C6-C7-O8 -2°; C6-C7-C9-C10 -103°; hydrogen bond O5-H···O8 1.64 Å	0.08